Conformers (computed, isolated molecules, atoms numbered as in the SMILES, hydrogens last, ±0.4 kJ/mol)

O=N[C@@H](Br)Cc1ccc([N+](=O)[O-])cc1:

conformer: shape | relative energy (kJ/mol)
1: O1-N2-C3-Br4 0°; N2-C3-C5-C6 -65°; C3-C5-C6-C7 84°; C8-C9-N10-O11 -180° | 0.0
2: O1-N2-C3-Br4 111°; N2-C3-C5-C6 68°; C3-C5-C6-C7 86°; C8-C9-N10-O11 -1° | 1.3
3: O1-N2-C3-Br4 115°; N2-C3-C5-C6 178°; C3-C5-C6-C7 101°; C8-C9-N10-O11 1° | 2.1
4: O1-N2-C3-Br4 -115°; N2-C3-C5-C6 174°; C3-C5-C6-C7 103°; C8-C9-N10-O11 0° | 3.8
5: O1-N2-C3-Br4 -108°; N2-C3-C5-C6 72°; C3-C5-C6-C7 76°; C8-C9-N10-O11 -179° | 4.3

O=C(N[C@@H]1OCS[C@@H]1NCc1ncc[nH]1)c1ccccc1:

1: O1-C2-N3-C4 -1°; C2-N3-C4-O5 -88°; S7-C8-N9-C10 72°; C8-N9-C10-C11 -111°; N9-C10-C11-N12 -125° | 0.0
2: O1-C2-N3-C4 -2°; C2-N3-C4-O5 -87°; S7-C8-N9-C10 84°; C8-N9-C10-C11 -54°; N9-C10-C11-N12 93° | 1.1
3: O1-C2-N3-C4 24°; C2-N3-C4-O5 -155°; S7-C8-N9-C10 159°; C8-N9-C10-C11 167°; N9-C10-C11-N12 94°; hydrogen bond N15-H···O1 2.02 Å | 1.3
4: O1-C2-N3-C4 15°; C2-N3-C4-O5 -179°; S7-C8-N9-C10 -47°; C8-N9-C10-C11 -160°; N9-C10-C11-N12 -154° | 2.7
5: O1-C2-N3-C4 5°; C2-N3-C4-O5 56°; S7-C8-N9-C10 65°; C8-N9-C10-C11 171°; N9-C10-C11-N12 155°; hydrogen bond N9-H···O1 2.06 Å | 14.1

O=C(N[C@@H]1OCS[C@H]1NCc1ncc[nH]1)c1ccccc1:

1: O1-C2-N3-C4 -1°; C2-N3-C4-O5 -158°; S7-C8-N9-C10 -166°; C8-N9-C10-C11 62°; N9-C10-C11-N12 78°; hydrogen bond N15-H···O1 1.90 Å | 0.0
2: O1-C2-N3-C4 0°; C2-N3-C4-O5 -135°; S7-C8-N9-C10 45°; C8-N9-C10-C11 153°; N9-C10-C11-N12 123°; hydrogen bond N15-H···O1 1.93 Å | 12.6
3: O1-C2-N3-C4 1°; C2-N3-C4-O5 -135°; S7-C8-N9-C10 179°; C8-N9-C10-C11 58°; N9-C10-C11-N12 84°; hydrogen bond N15-H···O1 1.93 Å | 18.4
4: O1-C2-N3-C4 -10°; C2-N3-C4-O5 -167°; S7-C8-N9-C10 -172°; C8-N9-C10-C11 167°; N9-C10-C11-N12 151° | 28.2
5: O1-C2-N3-C4 -10°; C2-N3-C4-O5 -165°; S7-C8-N9-C10 70°; C8-N9-C10-C11 -168°; N9-C10-C11-N12 -150° | 29.0

N#C[C@@H]1CC[C@@H]2[C@H]1[C@H]2[C@H](O)c1ncon1:

1: C7-C8-C9-O10 -83°; C8-C9-O10-H25 -73°; C8-C9-C11-N12 74° | 0.0
2: C7-C8-C9-O10 43°; C8-C9-O10-H25 -132°; C8-C9-C11-N12 -55°; hydrogen bond O10-H···N15 2.14 Å | 1.6
3: C7-C8-C9-O10 157°; C8-C9-O10-H25 -72°; C8-C9-C11-N12 82° | 2.1
4: C7-C8-C9-O10 -82°; C8-C9-O10-H25 -146°; C8-C9-C11-N12 -57°; hydrogen bond O10-H···N15 2.21 Å | 2.8
5: C7-C8-C9-O10 155°; C8-C9-O10-H25 -73°; C8-C9-C11-N12 -83° | 5.3

N#C[C@@H]1CC[C@H]2[C@@H]([C@@H](O)c3ncon3)[C@H]21:

1: C6-C7-C8-O9 120°; C7-C8-O9-H24 65°; C7-C8-C10-N11 -70° | 0.0
2: C6-C7-C8-O9 150°; C7-C8-O9-H24 67°; C7-C8-C10-N11 -71° | 0.2
3: C6-C7-C8-O9 150°; C7-C8-O9-H24 86°; C7-C8-C10-N11 72° | 3.9
4: C6-C7-C8-O9 121°; C7-C8-O9-H24 88°; C7-C8-C10-N11 68° | 4.4

N#C[C@@H]1CC[C@H]2[C@@H]([C@H](O)c3ncon3)[C@H]21:

1: C6-C7-C8-O9 -89°; C7-C8-O9-H24 -72°; C7-C8-C10-N11 77° | 0.0
2: C6-C7-C8-O9 -87°; C7-C8-O9-H24 -70°; C7-C8-C10-N11 75° | 0.1
3: C6-C7-C8-O9 -87°; C7-C8-O9-H24 -87°; C7-C8-C10-N11 -74° | 2.2
4: C6-C7-C8-O9 -84°; C7-C8-O9-H24 -88°; C7-C8-C10-N11 -71° | 2.2
5: C6-C7-C8-O9 -92°; C7-C8-O9-H24 44°; C7-C8-C10-N11 59° | 7.8